# Computed bond strengths (gas phase, 298.15 K, from a machine-learned potential, ±0.4 kcal/mol)

## COCSCCl

bond: radicals formed; bond dissociation enthalpy (kcal/mol)
- C-S: COC[S] + [CH2]Cl; 72.1
- C-S: [CH2]OC + [S]CCl; 73.5
- C-Cl: [CH2]SCOC + [Cl] (chlorine atom); 76.9
- C-O: C[O] (methoxy radical) + [CH2]SCCl; 80.9
- C-O: [CH3] (methyl radical) + [O]CSCCl; 84.9
- C-H: CO[CH]SCCl + [H] (hydrogen atom); 94.0
- C-H: COCS[CH]Cl + [H] (hydrogen atom); 94.1
- C-H: [CH2]OCSCCl + [H] (hydrogen atom); 97.3

## CCC[SiH2][N+](=O)[O-]

- N-Si: CCC[SiH2] + O=[N+][O-]; 68.8
- C-C: [CH2]C (ethyl radical) + [CH2][SiH2][N+](=O)[O-]; 86.9
- C-C: [CH3] (methyl radical) + [CH2]C[SiH2][N+](=O)[O-]; 87.7
- C-Si: [CH2]CC + O=[N+]([O-])[SiH2]; 90.7
- Si-H: CCC[SiH][N+](=O)[O-] + [H] (hydrogen atom); 93.3
- C-H: C[CH]C[SiH2][N+](=O)[O-] + [H] (hydrogen atom); 96.8
- C-H: CC[CH][SiH2][N+](=O)[O-] + [H] (hydrogen atom); 97.0
- C-H: [CH2]CC[SiH2][N+](=O)[O-] + [H] (hydrogen atom); 101.9

## CNC(=O)CC(N)=O

- C-C: [CH2]C(=O)NC + N[C]=O; 86.4
- C-C: CN[C]=O + [CH2]C(N)=O; 86.9
- C-H: CNC(=O)[CH]C(N)=O + [H] (hydrogen atom); 93.0
- C-H: [CH2]NC(=O)CC(N)=O + [H] (hydrogen atom); 93.7
- C-N: [CH3] (methyl radical) + [NH]C(=O)CC(N)=O; 97.4
- C-N: C[NH] + NC(=O)C[C]=O; 99.7
- C-N: CNC(=O)C[C]=O + [NH2] (amino radical); 101.4
- N-H: C[N]C(=O)CC(N)=O + [H] (hydrogen atom); 109.1
- N-H: CNC(=O)CC([NH])=O + [H] (hydrogen atom); 114.5